## Bonds broken and formed, calculated (gas phase, 298.15 K, bond dissociation enthalpies in kcal/mol, ±0.6 kcal/mol)

CCCC(=O)OCOC(C)=O + OO -> CC(=O)OO + CCCC(=O)OCO; broken O-C in CCCC(=O)OCOC(C)=O 89.6, O-O in OO 50.1; formed O-O in CC(=O)OO 45.8, C-O in CCCC(=O)OCO 100.6; ΔH 139.7 - 146.4 = -6.7 kcal/mol

O=C(Cc1ccc(Cl)cc1)OP(=O)(O)O + ClCl -> O=C(Cc1ccc(Cl)c(Cl)c1)OP(=O)(O)O + Cl; broken C-H in O=C(Cc1ccc(Cl)cc1)OP(=O)(O)O 114.8, Cl-Cl in ClCl 57.8; formed C-Cl in O=C(Cc1ccc(Cl)c(Cl)c1)OP(=O)(O)O 96.4, H-Cl in Cl 103.0; ΔH 172.6 - 199.4 = -26.8 kcal/mol